Calculated reaction energies (gas phase, 298.15 K, ±3 kJ/mol)

| reaction | type | ΔH (kJ/mol) | ΔG (kJ/mol) |
| --- | --- | --- | --- |
| CS(=O)(=O)OC1CCCC1CN + chlorine, ClCl ⇌ CS(=O)(=O)OC1(Cl)CCCC1CN + hydrogen chloride, Cl | chlorination of a saturated carbon | -112 | -109 |
| CS(=O)(=O)OC1CCCC1CN + chlorine, ClCl ⇌ CS(=O)(=O)OC1CCCC1(Cl)CN + hydrogen chloride, Cl | chlorination of a saturated carbon | -137 | -132 |
| CS(=O)(=O)OC1CCCC1CN + methane, C ⇌ CC1CCCC1OS(C)(=O)=O + methylamine, CN | exchange of groups with methane | 27 | 16 |
| CS(=O)(=O)OC1CCCC1CN + water, O ⇌ CS(=O)(=O)O + NCC1CCCC1O | hydrolysis of the sulfonate or sulfate | 18 | 11 |